# Computed conformers of Cc1ccc([C@@H]2COOO2)cc1 (gas phase, atoms numbered as in the SMILES, hydrogens last, ±0.1 kcal/mol)

| conformer | shape | ΔE (kcal/mol) |
| --- | --- | --- |
| 1 | C4-C5-C6-C7 60° | 0.00 |
| 2 | C4-C5-C6-C7 -107° | 0.40 |